**Bond dissociation enthalpies of C#Cc1ccccc1 (computed, isolated molecules, 298.15 K, from a machine-learned potential, ±1.9 kJ/mol)**

| bond | radicals formed | bond dissociation enthalpy (kJ/mol) |
| --- | --- | --- |
| C-H | C#Cc1c[c]ccc1 + [H] | 472.2 |
| C-H | C#Cc1cc[c]cc1 + [H] | 472.6 |
| C-H | C#Cc1[c]cccc1 + [H] | 476.7 |
| C-H | [C]#Cc1ccccc1 + [H] | 547.3 |
| C-C | [C]#C + [c]1ccccc1 | 584.1 |